Relaxed molecules: computed positions (Å); atoms in the order of the SMILES, hydrogens last

# C#CN(B(O)O)C(=O)O

Bonds of each atom but hydrogen, with their lengths:
C1: C2 1.20, H10 1.05
C2: C1 1.20, N3 1.37
N3: C2 1.37, B4 1.48, C7 1.38
B4: N3 1.48, O5 1.36, O6 1.34
O5: B4 1.36, H11 0.95
O6: B4 1.34, H12 0.97
C7: N3 1.38, O8 1.21, O9 1.34
O8: C7 1.21
O9: C7 1.34, H13 0.97

{"atoms": ["C", "C", "N", "B", "O", "O", "C", "O", "O", "H", "H", "H", "H"],
 "positions": [[-0.46, -0.91, 2.44], [-0.2, -0.51, 1.34], [0.05, -0.04, 0.08], [-1.05, 0.51, -0.74], [-2.27, 0.52, -0.15], [-0.84, 0.98, -1.98], [1.34, -0.1, -0.41], [1.67, 0.29, -1.51], [2.2, -0.64, 0.46], [-0.68, -1.26, 3.41], [-2.93, 0.89, -0.73], [0.1, 0.9, -2.22], [3.06, -0.63, 0.02]]}

# CC(C)(C)CC=C=COc1ccccc1

Bonds of each atom but hydrogen, with their lengths:
C1: C2 1.52, H16 1.10, H17 1.09, H18 1.09
C2: C1 1.52, C3 1.53, C4 1.52, C5 1.54
C3: C2 1.53, H19 1.10, H20 1.09, H21 1.08
C4: C2 1.52, H22 1.09, H23 1.10, H24 1.09
C5: C2 1.54, C6 1.51, H25 1.09, H26 1.09
C6: C5 1.51, C7 1.31, H27 1.09
C7: C6 1.31, C8 1.31
C8: C7 1.31, O9 1.37, H28 1.08
O9: C8 1.37, C10 1.38
C10: O9 1.38, C11 1.38, C15 1.39
C11: C10 1.38, C12 1.39, H29 1.09
C12: C11 1.39, C13 1.40, H30 1.08
C13: C12 1.40, C14 1.38, H31 1.08
C14: C13 1.38, C15 1.40, H32 1.07
C15: C10 1.39, C14 1.40, H33 1.08

{"atoms": ["C", "C", "C", "C", "C", "C", "C", "C", "O", "C", "C", "C", "C", "C", "C", "H", "H", "H", "H", "H", "H", "H", "H", "H", "H", "H", "H", "H", "H", "H", "H", "H", "H"],
 "positions": [[-0.87, -0.19, 2.67], [-1.26, -0.93, 1.4], [-2.01, -2.21, 1.77], [-0.01, -1.29, 0.61], [-2.21, -0.08, 0.53], [-1.63, 1.25, 0.11], [-1.31, 1.56, -1.12], [-1.01, 1.89, -2.35], [0.19, 1.68, -2.98], [1.21, 1.17, -2.2], [1.76, 1.91, -1.17], [2.82, 1.39, -0.44], [3.34, 0.13, -0.76], [2.79, -0.6, -1.8], [1.72, -0.08, -2.53], [-1.76, 0.12, 3.23], [-0.28, 0.7, 2.45], [-0.27, -0.83, 3.31], [-1.37, -2.87, 2.37], [-2.32, -2.76, 0.88], [-2.9, -1.99, 2.35], [0.55, -0.4, 0.32], [-0.26, -1.83, -0.31], [0.65, -1.93, 1.2], [-3.12, 0.1, 1.1], [-2.48, -0.64, -0.36], [-1.46, 1.99, 0.89], [-1.71, 2.37, -3.02], [1.35, 2.89, -0.94], [3.25, 1.96, 0.37], [4.17, -0.27, -0.19], [3.18, -1.57, -2.05], [1.27, -0.63, -3.34]]}